Reaction enthalpies from bond strengths, calculated (gas phase, 298.15 K, bond dissociation enthalpies in kJ/mol, ±2 kJ/mol)

C#CN1CCOC(SC)C1 + N -> CSN + C#CN1CCOCC1: ΔH 58.9 kJ/mol
  broken: S-C in C#CN1CCOC(SC)C1 298.7, N-H in N 448.6
  formed: S-N in CSN 280.9, C-H in C#CN1CCOCC1 407.5

C1CN(C2CC2)CC(C2CC2)O1 + OO -> ON1CCOC(C2CC2)C1 + OC1CC1: ΔH -99.7 kJ/mol
  broken: N-C in C1CN(C2CC2)CC(C2CC2)O1 382.8, O-O in OO 209.5
  formed: N-O in ON1CCOC(C2CC2)C1 262.4, C-O in OC1CC1 429.6

C1COCCN1 + CCl -> CC1CNCCO1 + Cl: ΔH -53.9 kJ/mol
  broken: C-H in C1COCCN1 403.6, C-Cl in CCl 349.7
  formed: C-C in CC1CNCCO1 376.1, H-Cl in Cl 431.1

C=CC1CN(C(C)C)CCO1 + ClCl -> CCl + C=CC1CN(C(C)Cl)CCO1: ΔH -115.3 kJ/mol
  broken: C-C in C=CC1CN(C(C)C)CCO1 340.5, Cl-Cl in ClCl 242.0
  formed: C-Cl in CCl 349.7, C-Cl in C=CC1CN(C(C)Cl)CCO1 348.1

C=CC1CN(C(N)=O)CCO1 + C -> C=CC1CN(C(C)=O)CCO1 + N: ΔH 24.5 kJ/mol
  broken: C-N in C=CC1CN(C(N)=O)CCO1 396.7, C-H in C 438.0
  formed: C-C in C=CC1CN(C(C)=O)CCO1 361.6, N-H in N 448.6